Proton affinities of CN(C)c1cnccc1N (computed, isolated molecules, 298.15 K, ±0.02 eV)

ion formed,atom,proton affinity (eV)
CN(C)c1c[nH+]ccc1N,N,10.351
C[NH+](C)c1cnccc1N,N,9.594
CN(C)c1cnccc1[NH3+],N,9.120